# Geometry of CC(=O)c1nnncc1C(=O)O, C6H5N3O3 (calculated, gas phase, Å, at the energy minimum)

Rotational constants (GHz): 1.169, 1.043, 0.559

17
CC(=O)c1nnncc1C(=O)O
N -0.93 -0.96 -1.11
H -1.82 1.49 -1.80
C 0.98 -0.64 0.28
O 1.61 1.02 1.98
C 1.98 0.00 1.24
O -0.69 1.73 1.09
H -2.52 2.41 -0.43
H 0.70 1.31 1.76
N 0.67 -2.59 -1.08
C -1.00 1.06 0.12
H 2.33 -2.29 0.09
C -0.25 -0.21 -0.22
C 1.39 -1.87 -0.22
N -0.49 -2.12 -1.51
H -2.92 0.69 -0.72
O 3.09 -0.47 1.30
C -2.14 1.45 -0.77